Conformers, calculated (isolated molecules, atoms numbered as in the SMILES, hydrogens last, machine-learned potential, ±0.1 kcal/mol)

**O[C@@H](c1cnc2ccccc2c1)C1CCC1**

conformer	shape	energy above the lowest (kcal/mol)
1	H17-O1-C2-C3 57°; O1-C2-C3-C4 48°; O1-C2-C13-C14 67°	0.00
2	H17-O1-C2-C3 59°; O1-C2-C3-C4 42°; O1-C2-C13-C14 -52°	0.23
3	H17-O1-C2-C3 58°; O1-C2-C3-C4 -150°; O1-C2-C13-C14 -176°	0.59
4	H17-O1-C2-C3 57°; O1-C2-C3-C4 -138°; O1-C2-C13-C14 168°	0.67
5	H17-O1-C2-C3 57°; O1-C2-C3-C4 -149°; O1-C2-C13-C14 -72°	1.20

**O[C@@H](c1cnc2ccccc2c1)[C@@H]1CCCS[C@@H]2NCC[C@@H]12**

conformer	shape	energy above the lowest (kcal/mol)
1	H23-O1-C2-C3 56°; O1-C2-C3-C4 -152°; O1-C2-C13-C14 -66°	0.00
2	H23-O1-C2-C3 56°; O1-C2-C3-C4 35°; O1-C2-C13-C14 -65°	0.77
3	H23-O1-C2-C3 56°; O1-C2-C3-C4 52°; O1-C2-C13-C14 -178°	0.79
4	H23-O1-C2-C3 -179°; O1-C2-C3-C4 33°; O1-C2-C13-C14 -64°	0.90
5	H23-O1-C2-C3 56°; O1-C2-C3-C4 -160°; O1-C2-C13-C14 65°	0.99

**O[C@@H](c1cnc2ccccc2c1)[C@@H]1CCCS[C@H]2NCC[C@H]12**

conformer	shape	energy above the lowest (kcal/mol)
1	H23-O1-C2-C3 57°; O1-C2-C3-C4 31°; O1-C2-C13-C14 -65°	0.00
2	H23-O1-C2-C3 50°; O1-C2-C3-C4 -129°; O1-C2-C13-C14 -179°	0.97
3	H23-O1-C2-C3 175°; O1-C2-C3-C4 -179°; O1-C2-C13-C14 60°	2.07
4	H23-O1-C2-C3 50°; O1-C2-C3-C4 57°; O1-C2-C13-C14 -178°	2.24
5	H23-O1-C2-C3 68°; O1-C2-C3-C4 9°; O1-C2-C13-C14 61°	2.65

**O[C@@H](c1cnc2ccccc2c1)[C@H]1CCCS[C@@H]2NCC[C@H]12**

conformer	shape	energy above the lowest (kcal/mol)
1	H23-O1-C2-C3 58°; O1-C2-C3-C4 51°; O1-C2-C13-C14 54°	0.00
2	H23-O1-C2-C3 -63°; O1-C2-C3-C4 59°; O1-C2-C13-C14 53°	2.07
3	H23-O1-C2-C3 -43°; O1-C2-C3-C4 -106°; O1-C2-C13-C14 47°	2.54
4	H23-O1-C2-C3 56°; O1-C2-C3-C4 39°; O1-C2-C13-C14 169°	3.49
5	H23-O1-C2-C3 50°; O1-C2-C3-C4 53°; O1-C2-C13-C14 42°	4.30

**O[C@@H](c1cnc2ccccc2n1)[C@@H]1c2ccccc2NC[C@@H]1Cl**

conformer	shape	energy above the lowest (kcal/mol)
1	H24-O1-C2-C3 -36°; O1-C2-C3-C4 -142°; O1-C2-C13-C14 -67°; hydrogen bond O1-H···N12 2.15 Å	0.00
2	H24-O1-C2-C3 -45°; O1-C2-C3-C4 -132°; O1-C2-C13-C14 -60°	0.10
3	H24-O1-C2-C3 5°; O1-C2-C3-C4 179°; O1-C2-C13-C14 68°; hydrogen bond O1-H···N12 1.94 Å	0.78
4	H24-O1-C2-C3 63°; O1-C2-C3-C4 42°; O1-C2-C13-C14 -75°	1.13
5	H24-O1-C2-C3 -38°; O1-C2-C3-C4 -145°; O1-C2-C13-C14 171°; hydrogen bond O1-H···N12 2.18 Å	1.24

**O[C@@H](c1cnc2ccccc2n1)[C@@H]1c2ccccc2NC[C@H]1Cl**

conformer	shape	energy above the lowest (kcal/mol)
1	H24-O1-C2-C3 -5°; O1-C2-C3-C4 -169°; O1-C2-C13-C14 62°; hydrogen bond O1-H···N12 1.98 Å	0.00
2	H24-O1-C2-C3 -34°; O1-C2-C3-C4 -146°; O1-C2-C13-C14 -179°; hydrogen bond O1-H···N12 2.15 Å	0.30
3	H24-O1-C2-C3 -180°; O1-C2-C3-C4 16°; O1-C2-C13-C14 64°	0.47
4	H24-O1-C2-C3 20°; O1-C2-C3-C4 163°; O1-C2-C13-C14 -88°; hydrogen bond O1-H···N12 1.97 Å	0.51
5	H24-O1-C2-C3 -4°; O1-C2-C3-C4 -171°; O1-C2-C13-C14 71°; hydrogen bond O1-H···N12 1.98 Å	0.68